Reaction enthalpies from bond strengths, computed (gas phase, 298.15 K, bond dissociation enthalpies in kJ/mol, ±2 kJ/mol)

C#CC1CCC(Br)C1 + chlorine, ClCl → C#CC1CCC(Cl)(Br)C1 + hydrogen chloride, Cl; broken C-H in C#CC1CCC(Br)C1 403.4, Cl-Cl in chlorine, ClCl 242.0; formed C-Cl in C#CC1CCC(Cl)(Br)C1 330.1, H-Cl in hydrogen chloride, Cl 431.1; ΔH 645.4 - 761.2 = -115.8 kJ/mol

C#CC1CCC(C#C)C1 + chlorine, ClCl → C#CC1CC(Cl)C(C#C)C1 + hydrogen chloride, Cl; broken C-H in C#CC1CCC(C#C)C1 408.1, Cl-Cl in chlorine, ClCl 242.0; formed C-Cl in C#CC1CC(Cl)C(C#C)C1 347.1, H-Cl in hydrogen chloride, Cl 431.1; ΔH 650.1 - 778.2 = -128.1 kJ/mol